Distorted molecules, computed positions (Å), relaxed positions (Å), forces (kJ/mol/Å, ±0.9) and work on the way back, half of force times distance (kJ/mol). Atoms in the order of the SMILES, hydrogens last

CC(C)[C@@H]1CC[C@H](CF)C1:

27
positions, relaxed positions, forces, work
C 0.758 1.955 -1.725 0.709 1.935 -1.827 -405.0 274.7 -659.5 40.8
C 0.458 1.737 -0.417 0.589 1.676 -0.329 503.3 -401.2 582.4 70.8
C -0.030 2.755 0.412 0.049 2.917 0.374 -63.9 851.0 -489.9 75.7
C -0.284 0.536 -0.063 -0.281 0.458 -0.039 203.6 -477.5 80.0 19.9
C -0.392 0.114 1.529 -0.378 0.100 1.456 395.3 -131.9 -308.2 14.9
C -0.619 -1.458 1.561 -0.594 -1.429 1.525 280.2 122.7 -195.1 8.8
C -0.617 -1.986 0.056 -0.595 -1.916 0.065 731.7 326.4 165.0 20.2
C 0.081 -3.262 -0.090 -0.036 -3.307 -0.063 -1398.9 -236.1 -342.8 82.5
F -0.026 -3.748 -1.453 -0.064 -3.723 -1.390 47.4 66.1 138.7 4.3
C 0.393 -0.841 -0.785 0.197 -0.845 -0.678 -1362.3 194.4 549.8 162.5
H 1.115 1.187 -2.318 1.176 1.100 -2.346 85.6 -193.9 -47.9 11.7
H -0.394 2.069 -2.240 -0.279 2.094 -2.265 263.4 37.9 53.2 15.0
H 1.376 2.811 -2.001 1.306 2.826 -2.020 -38.3 29.5 43.2 1.2
H 1.577 1.448 -0.046 1.589 1.464 0.067 -175.6 62.9 23.1 0.8
H 0.652 3.807 0.031 0.667 3.788 0.156 -156.5 -240.6 141.2 9.9
H 0.016 2.765 1.409 0.016 2.790 1.455 10.1 -58.6 348.6 7.3
H -1.038 3.187 0.003 -0.965 3.134 0.029 117.3 -111.2 96.7 8.5
H -1.250 0.649 -0.430 -1.290 0.667 -0.417 -198.9 -13.8 -73.5 3.4
H 0.617 0.458 2.009 0.558 0.371 1.951 -194.2 -68.3 -50.7 10.2
H -1.212 0.571 1.890 -1.172 0.649 1.957 -231.3 176.0 165.9 7.8
H -1.480 -1.704 2.057 -1.515 -1.697 2.039 -233.9 -47.6 93.9 3.1
H 0.164 -1.925 2.158 0.223 -1.903 2.073 28.6 -4.8 -20.3 1.7
H -1.553 -1.955 -0.235 -1.619 -1.921 -0.318 -420.7 -5.7 -206.6 22.4
H -0.580 -3.996 0.533 -0.614 -4.028 0.516 122.1 55.5 -101.8 -2.1
H 0.911 -3.345 0.209 1.004 -3.335 0.266 1147.1 -60.6 355.4 63.2
H 0.028 -0.849 -1.675 0.052 -0.887 -1.755 -112.2 -22.2 -569.4 21.9
H 1.259 -0.927 -0.567 1.268 -0.977 -0.478 1056.2 -123.4 228.9 18.0

Sum of the work: 704.2 kJ/mol. Energy above the relaxed shape: 692.1 kJ/mol

FC(F)c1cc(-c2cccs2)n[nH]1:

19
positions, relaxed positions, forces, work
F 3.837 -1.871 -1.322 3.845 -1.841 -1.303 46.2 -37.1 30.6 -0.1
C 2.550 -1.974 -1.676 2.539 -1.914 -1.679 -134.4 115.7 -49.6 4.3
F 2.140 -3.292 -1.522 2.168 -3.216 -1.575 48.7 152.6 -29.5 7.3
C 1.724 -1.012 -0.804 1.723 -1.058 -0.778 -99.2 -119.9 -65.4 2.0
C 0.404 -0.583 -0.830 0.420 -0.631 -0.867 -20.8 -57.1 -155.2 4.1
C 0.232 0.144 0.340 0.216 0.126 0.310 -174.2 112.2 248.4 -3.3
C -1.006 0.831 0.841 -0.990 0.813 0.737 185.2 -238.1 -375.8 23.2
C -2.181 0.873 0.130 -2.201 0.863 0.096 18.7 -199.6 -236.9 4.8
C -3.166 1.578 0.768 -3.164 1.633 0.799 79.4 102.8 168.5 5.5
C -2.634 2.101 1.904 -2.662 2.148 1.960 -102.4 234.9 305.1 15.5
S -0.970 1.705 2.213 -1.028 1.706 2.207 -156.3 123.1 130.7 4.2
N 1.298 0.152 1.200 1.321 0.162 1.057 23.1 -172.2 -439.1 30.8
N 2.156 -0.593 0.348 2.217 -0.565 0.377 514.4 126.9 528.6 25.1
H 2.483 -1.604 -2.736 2.467 -1.631 -2.726 -15.0 -107.2 77.8 2.0
H -0.300 -0.861 -1.616 -0.283 -0.842 -1.653 10.9 44.5 48.6 -0.4
H -2.406 0.351 -0.848 -2.393 0.366 -0.844 77.5 53.6 126.3 1.2
H -4.146 1.782 0.481 -4.175 1.795 0.461 -125.5 7.1 -58.5 2.5
H -3.158 2.793 2.660 -3.167 2.766 2.684 84.2 -124.7 -130.3 -0.3
H 3.177 -0.640 0.729 3.148 -0.677 0.735 -260.3 -17.5 -124.4 3.7

Sum of the work: 132.0 kJ/mol. Energy above the relaxed shape: 134.2 kJ/mol

C=C(C)N(C=O)C(=O)O:

16
positions, relaxed positions, forces, work
C -0.500 0.307 -1.875 -0.500 0.307 -1.875 2.5 -0.4 -3.0 0.0
C 0.261 0.129 -0.798 0.261 0.129 -0.798 -12.9 -0.6 15.5 0.0
C 1.752 0.196 -0.769 1.752 0.196 -0.769 0.0 0.2 -2.7 0.0
N -0.387 -0.076 0.473 -0.387 -0.076 0.473 -47.9 114.8 -7.4 0.0
C -1.183 0.923 0.969 -1.183 0.923 0.969 7.8 -0.7 -15.4 0.0
O -1.800 0.875 2.019 -1.800 0.875 2.019 -3.8 6.9 1.4 0.0
C -0.163 -1.320 1.143 -0.163 -1.320 1.143 -978.2 1212.3 725.0 0.0
O 0.436 -2.064 0.701 0.517 -2.165 0.641 1102.0 -1368.9 -812.6 138.1
O -0.759 -1.439 2.313 -0.759 -1.439 2.313 -75.2 49.0 92.9 0.0
H -1.575 0.223 -1.823 -1.575 0.223 -1.823 0.5 0.6 0.1 0.0
H -0.048 0.530 -2.829 -0.048 0.530 -2.829 0.1 0.9 -2.1 0.0
H 2.136 0.429 -1.759 2.136 0.429 -1.759 0.6 -2.2 0.9 0.0
H 2.082 0.968 -0.073 2.082 0.968 -0.073 -0.1 -0.3 0.1 0.0
H 2.166 -0.754 -0.441 2.166 -0.754 -0.441 3.3 0.2 -0.2 0.0
H -1.212 1.797 0.312 -1.212 1.797 0.312 -2.2 3.0 1.1 0.0
H -1.285 -0.625 2.496 -1.285 -0.625 2.496 3.8 -14.8 6.4 0.0

Sum of the work: 138.1 kJ/mol. Energy above the relaxed shape: 117.8 kJ/mol

O=C(Cc1cccs1)NCCF:

22
positions, relaxed positions, forces, work
O 2.003 1.548 1.160 2.004 1.533 1.158 60.1 5.2 61.3 -0.1
C 1.133 1.038 0.519 1.128 0.997 0.500 -41.1 -362.7 -80.7 8.3
C 0.214 1.847 -0.325 0.167 1.833 -0.339 -343.9 -375.1 91.3 10.1
C -0.743 1.047 -1.222 -0.734 1.084 -1.265 157.4 80.3 -107.0 4.5
C -1.977 0.571 -0.965 -1.963 0.542 -0.994 -20.5 -172.6 -323.3 7.0
C -2.546 -0.174 -2.079 -2.517 -0.166 -2.096 429.0 143.1 -239.8 8.8
C -1.644 -0.172 -3.283 -1.697 -0.149 -3.187 -312.5 2.0 425.9 28.7
S -0.270 0.716 -2.896 -0.257 0.722 -2.878 49.7 22.4 76.5 1.1
N 0.941 -0.438 0.427 0.943 -0.342 0.475 299.4 535.0 111.7 28.7
C 1.713 -1.209 1.293 1.735 -1.211 1.315 185.2 -299.7 113.4 3.6
C 1.186 -1.351 2.766 1.179 -1.317 2.712 133.7 178.4 -200.0 8.0
F -0.062 -1.823 2.671 -0.082 -1.902 2.660 -162.1 -125.7 36.4 6.4
H -0.427 2.332 0.370 -0.433 2.405 0.370 -35.0 91.4 53.7 3.4
H 0.747 2.480 -0.864 0.781 2.555 -0.874 225.0 294.1 -211.4 15.9
H -2.476 0.615 -0.076 -2.452 0.653 -0.036 -101.6 34.8 219.7 3.8
H -3.470 -0.632 -2.091 -3.478 -0.657 -2.081 -162.4 -84.4 5.6 1.7
H -1.878 -0.702 -4.186 -1.866 -0.592 -4.154 29.3 17.8 -25.8 0.7
H 0.109 -0.714 0.071 0.141 -0.709 -0.008 -269.4 -118.4 -106.4 -0.4
H 1.847 -2.272 0.844 1.775 -2.197 0.857 -48.6 148.2 75.0 7.8
H 2.771 -0.859 1.367 2.744 -0.804 1.369 -84.1 23.3 -21.6 1.8
H 1.877 -1.987 3.319 1.813 -1.945 3.337 -36.5 -7.1 22.8 1.2
H 1.079 -0.337 3.176 1.071 -0.331 3.161 48.8 -30.3 22.7 -0.5

Sum of the work: 150.7 kJ/mol. Energy above the relaxed shape: 158.5 kJ/mol

CC(=O)OC1=C[C@@H](C#N)C1:

17
positions, relaxed positions, forces, work
C 0.210 2.828 1.759 0.210 2.828 1.759 -0.4 -1.9 0.4 0.0
C 0.459 1.404 1.378 0.459 1.404 1.378 1.0 1.6 -0.4 0.0
O 1.062 0.586 2.008 1.062 0.586 2.008 0.9 -0.9 1.4 0.0
O -0.114 1.136 0.161 -0.114 1.136 0.161 1.8 2.5 -1.8 0.0
C 0.005 -0.120 -0.342 0.005 -0.120 -0.342 -2.9 -3.5 -3.8 0.0
C 0.554 -1.288 0.014 0.554 -1.288 0.014 -12.2 -26.6 -6.5 0.0
C 0.105 -1.946 -1.285 0.105 -1.946 -1.285 -156.4 -161.9 36.3 0.0
C -0.929 -3.155 -1.138 -0.837 -3.051 -1.152 1815.7 2090.6 -270.8 194.1
N -1.593 -3.919 -1.040 -1.593 -3.919 -1.040 -1621.5 -1865.8 240.6 0.0
C -0.546 -0.566 -1.660 -0.546 -0.566 -1.660 -7.9 -23.2 3.6 0.0
H 0.685 3.032 2.712 0.685 3.032 2.712 0.0 0.1 0.1 0.0
H -0.861 3.004 1.828 -0.861 3.004 1.828 -0.9 0.4 0.1 0.0
H 0.605 3.487 0.990 0.605 3.487 0.990 0.4 0.6 -0.6 0.0
H 1.101 -1.658 0.861 1.101 -1.658 0.861 0.3 2.6 -0.2 0.0
H 0.912 -2.239 -1.954 0.912 -2.239 -1.954 -16.9 -19.0 3.8 0.0
H -0.117 -0.096 -2.542 -0.117 -0.096 -2.542 -0.9 1.7 -1.8 0.0
H -1.631 -0.593 -1.735 -1.631 -0.593 -1.735 -0.2 2.6 -0.4 0.0

Sum of the work: 194.1 kJ/mol. Energy above the relaxed shape: 172.1 kJ/mol